Calculated positions (Å) and forces (kcal/mol/Å, ±0.2), a distorted molecule. Atoms in the order of the SMILES, hydrogens last

## C#C[C@@H](O)C[S@](C)=O

Energy above the relaxed shape: 4.8 kcal/mol

atom x y z Fx Fy Fz
C1 1.903 -2.799 1.030 9.7 -48.4 19.2
C2 1.672 -1.724 0.566 -12.9 19.5 -10.3
C3 1.312 -0.406 0.016 -1.9 -40.2 -0.5
O4 1.639 -0.405 -1.332 -14.4 24.0 -27.3
C5 -0.145 -0.110 0.287 -17.3 3.7 24.4
S6 -0.463 1.664 -0.007 7.7 -15.1 -8.4
C7 -2.232 1.519 -0.135 -23.8 16.9 5.6
O8 0.056 1.906 -1.390 -1.8 3.4 3.3
H9 2.109 -3.799 1.423 -3.9 25.4 -9.2
H10 1.922 0.261 0.537 22.0 37.2 22.4
H11 1.237 0.428 -1.693 11.3 -18.2 5.3
H12 -0.786 -0.729 -0.346 1.4 4.0 -1.1
H13 -0.398 -0.298 1.360 5.1 2.4 -17.6
H14 -2.623 2.555 -0.345 8.8 -24.9 3.6
H15 -2.644 1.184 0.853 8.0 3.4 -21.8
H16 -2.482 0.842 -0.973 2.0 7.0 12.3

Bond to hydrogen, length, relaxed length, force on H away from its neighbour:
C1–H9 1.094 1.062 -27.3
C3–H10 1.043 1.098 47.8
O4–H11 0.993 0.970 -21.8
C5–H12 1.093 1.091 -2.4
C5–H13 1.118 1.090 -18.4
C7–H14 1.127 1.087 -26.6
C7–H15 1.122 1.089 -23.2
C7–H16 1.106 1.088 -14.1